**Computed geometry and vibrations (isolated molecules, Å, at the energy minimum)**

O=C(O)/C=N\OC(=O)COC(F)(F)F, C5H4F3NO5:

Harmonic vibrations (cm^-1): 13, 16, 41, 45, 74, 93, 123, 206, 254, 277, 298, 366, 388, 446, 499, 538, 553, 617, 622, 630, 679, 690, 764, 787, 866, 890, 919, 955, 1011, 1041, 1119, 1148, 1173, 1201, 1244, 1310, 1326, 1339, 1389, 1420, 1489, 1680, 1822, 1890, 3088, 3146, 3210, 3771
Zero-point energy: 283.9 kJ/mol
Entropy at 298.15 K (vibrations below 60 cm^-1 counted as 60): 492.4 J/(mol K)
Rotational constants (GHz): 1.845, 0.262, 0.245

18
O=C(O)/C=N\OC(=O)COC(F)(F)F C5H4F3NO5
C -2.0205 1.5656 -1.3699
O 2.0561 -2.1048 0.4130
C 0.1786 -0.9368 -0.5604
O -0.2601 -1.8984 -1.0949
H 1.2435 -0.3580 1.2126
O -0.3584 0.3311 -0.5822
F 0.4094 -2.8379 1.7236
O -0.4929 2.9663 -0.1174
C -1.5304 2.8069 -0.6954
F 2.2351 -3.9646 1.4861
O -2.4609 3.7699 -0.8475
N -1.5143 0.3936 -1.3541
H 2.1595 -0.2116 -0.2845
C 1.7285 -2.7522 1.5440
H -2.1177 4.5573 -0.4058
C 1.4518 -0.8348 0.2560
F 2.2195 -2.1393 2.6290
H -2.9270 1.6478 -1.9522

CC(=O)Nc1ncnc(NCc2nnn[nH]2)c1S, C8H10N8OS:

Harmonic vibrations (cm^-1): 22, 36, 50, 62, 78, 122, 132, 166, 180, 202, 216, 233, 242, 260, 278, 331, 360, 425, 447, 484, 513, 535, 566, 569, 658, 671, 708, 709, 739, 759, 766, 800, 812, 830, 883, 938, 983, 1000, 1008, 1017, 1039, 1062, 1067, 1072, 1083, 1106, 1144, 1248, 1273, 1293, 1309, 1339, 1350, 1368, 1383, 1403, 1417, 1446, 1460, 1474, 1481, 1481, 1520, 1562, 1592, 1615, 1638, 1772, 2661, 3072, 3073, 3148, 3152, 3177, 3179, 3556, 3602, 3626
Zero-point energy: 538.5 kJ/mol
Entropy at 298.15 K (vibrations below 60 cm^-1 counted as 60): 548.1 J/(mol K)
Rotational constants (GHz): 0.880, 0.182, 0.161

28
CC(=O)Nc1ncnc(NCc2nnn[nH]2)c1S C8H10N8OS
C 1.1579 3.7131 1.6315
N 0.5848 2.4377 1.7137
C 0.5877 1.3602 0.8669
O 0.9989 4.4458 2.5821
C -0.0588 -0.8783 0.3313
N -2.1716 -2.6367 -3.3829
N 0.5861 -0.7799 -0.8479
C 1.2036 0.3769 -1.0709
H 2.2332 5.1482 0.5555
N 1.2512 1.4475 -0.2969
H -2.1204 0.4472 2.4234
N -2.8511 -3.6319 -2.9217
N -2.3821 -4.0197 -1.7037
H 1.2963 4.0299 -0.4799
H -0.8262 -4.0923 0.3770
H 2.7739 3.4709 0.2546
H -0.5674 -1.6145 -2.5395
C -0.0990 0.1973 1.2387
H 0.0970 2.3007 2.5883
H -1.1490 -2.1156 1.4887
N -0.6738 -2.0468 0.6056
C -0.5258 -3.2326 -0.2144
S -0.9027 0.0302 2.8026
N -1.2355 -2.3665 -2.4619
C 1.9170 4.1214 0.4072
C -1.3776 -3.2157 -1.4378
H 0.5199 -3.3489 -0.4975
H 1.7338 0.4524 -2.0123

C[C@H](CF)CC=O, C5H9FO:

Harmonic vibrations (cm^-1): 68, 118, 170, 190, 225, 254, 346, 372, 577, 690, 738, 835, 913, 962, 970, 1010, 1018, 1119, 1166, 1186, 1236, 1279, 1317, 1380, 1403, 1411, 1420, 1429, 1456, 1503, 1514, 1528, 1778, 2931, 3025, 3040, 3048, 3066, 3070, 3116, 3122, 3134
Zero-point energy: 353.7 kJ/mol
Entropy at 298.15 K (vibrations below 60 cm^-1 counted as 60): 367.2 J/(mol K)
Rotational constants (GHz): 3.696, 1.837, 1.513

16
C[C@H](CF)CC=O C5H9FO
H 0.9188 0.1715 2.2327
C 0.4469 0.9653 -0.3605
H 0.1780 -1.4254 2.1286
H 0.0372 2.4872 -1.9121
O -1.6548 1.5646 -1.3603
F 0.5075 -1.8224 -1.1009
H -1.2996 -0.9582 -1.2756
H -1.0944 -2.0965 0.0782
C -0.6277 -1.2907 -0.4879
C -0.4601 1.7263 -1.2847
H 1.5982 -1.0497 1.1545
H 0.8879 1.7042 0.3169
C 0.6697 -0.6421 1.5526
H 1.2821 0.5759 -0.9497
C -0.2292 -0.1500 0.4251
H -1.1607 0.2400 0.8432

CS(=O)(=O)C/C=C\c1cccs1, C8H10O2S2:

Harmonic vibrations (cm^-1): 35, 49, 83, 117, 139, 199, 227, 235, 307, 326, 388, 418, 460, 478, 500, 545, 584, 609, 698, 717, 749, 760, 789, 818, 871, 878, 923, 945, 969, 977, 993, 1041, 1069, 1095, 1146, 1159, 1198, 1260, 1276, 1295, 1350, 1375, 1395, 1432, 1452, 1463, 1466, 1479, 1567, 1681, 3057, 3062, 3120, 3154, 3168, 3175, 3177, 3217, 3229, 3256
Zero-point energy: 440.2 kJ/mol
Entropy at 298.15 K (vibrations below 60 cm^-1 counted as 60): 456.9 J/(mol K)
Rotational constants (GHz): 1.798, 0.369, 0.331

22
CS(=O)(=O)C/C=C\c1cccs1 C8H10O2S2
H 3.5158 0.7530 -1.6603
O 1.6338 0.6372 1.2934
H -2.9173 0.7029 2.7539
H 0.8407 1.2659 -2.0537
H -4.7916 -0.7976 1.6881
C -1.5367 -0.0964 1.2240
C 0.3918 -0.6949 -1.3029
H -0.6144 0.3777 1.5241
C -0.5832 -1.4352 -0.7538
H 4.1528 0.6682 0.0041
S -3.2012 -1.6444 0.0502
H 1.0702 -1.1903 -1.9860
C -2.7740 0.0559 1.9028
C -3.7652 -0.7206 1.3723
H 3.1690 -0.6795 -0.6267
H -0.6423 -2.4742 -1.0565
C -1.6100 -0.9858 0.1787
H -0.2835 1.2551 -0.6807
C 3.3298 0.3942 -0.6516
C 0.5917 0.7698 -1.1155
O 2.1128 2.6265 -0.1119
S 1.9109 1.2124 0.0081

C#CCC(Cl)CC#C, C7H7Cl:

Harmonic vibrations (cm^-1): 50, 106, 136, 143, 278, 298, 334, 349, 364, 473, 619, 645, 648, 664, 666, 723, 866, 918, 958, 965, 1046, 1119, 1208, 1245, 1271, 1338, 1358, 1391, 1471, 1480, 2176, 2181, 3053, 3063, 3103, 3105, 3118, 3462, 3463
Zero-point energy: 298.2 kJ/mol
Entropy at 298.15 K (vibrations below 60 cm^-1 counted as 60): 390.6 J/(mol K)
Rotational constants (GHz): 2.016, 1.309, 0.917

15
C#CCC(Cl)CC#C C7H7Cl
H -3.7609 0.8518 0.0341
H -0.8013 -2.0909 0.7126
C 0.4447 -0.3704 1.0080
H -0.2289 -1.3480 -0.7770
C 0.8650 0.9374 0.3447
C 1.7634 0.5980 -2.1409
C -0.6139 -1.1373 0.2213
H 0.0778 -0.1543 2.0082
C -2.8640 0.2863 0.0865
C 1.3652 0.7595 -1.0156
H 1.6258 1.4180 0.9582
C -1.8555 -0.3719 0.1330
H -0.0086 1.5919 0.3245
H 2.1235 0.4626 -3.1302
Cl 1.8676 -1.4327 1.2325

CS[C@H]1CCN(C(C)C)C(=O)C1, C9H17NOS:

Harmonic vibrations (cm^-1): 42, 46, 67, 111, 135, 152, 181, 202, 240, 243, 267, 271, 318, 352, 408, 436, 468, 484, 554, 608, 635, 702, 741, 796, 876, 913, 929, 934, 959, 960, 976, 986, 1008, 1056, 1100, 1117, 1151, 1165, 1191, 1212, 1221, 1258, 1280, 1296, 1323, 1352, 1358, 1366, 1377, 1390, 1406, 1412, 1422, 1465, 1478, 1487, 1494, 1494, 1498, 1499, 1510, 1515, 1536, 1708, 3013, 3020, 3034, 3039, 3043, 3045, 3050, 3071, 3098, 3101, 3108, 3118, 3122, 3126, 3129, 3133, 3147
Zero-point energy: 667.1 kJ/mol
Entropy at 298.15 K (vibrations below 60 cm^-1 counted as 60): 484.7 J/(mol K)
Rotational constants (GHz): 1.777, 0.417, 0.375

29
CS[C@H]1CCN(C(C)C)C(=O)C1 C9H17NOS
H 0.4799 3.4522 2.5072
H 2.0550 1.6046 3.3416
C -1.0795 -0.0184 0.6863
C 0.4798 1.3785 1.9069
H 1.3691 -0.1535 -2.3579
H -0.0806 0.8130 -2.0744
H -0.7667 3.0385 1.3243
H 2.6482 1.4406 1.6954
S -0.7788 -1.8842 -3.0317
N 0.1462 0.5734 0.7261
C -0.2718 -1.2191 -1.4280
H -1.9741 -1.7165 -0.1580
C 0.5568 0.0314 -1.6550
C -1.6666 -3.3568 -2.4972
H 1.6037 1.4640 -0.4514
H 0.3504 -1.9746 -0.9387
C 1.1428 0.4824 -0.3322
C -1.4408 -0.8461 -0.5348
H -1.9172 -3.9142 -3.3963
C 0.2653 2.8579 1.6194
C 1.8908 1.0894 2.3965
H -0.2319 1.0666 2.6670
H 1.9357 -0.2101 -0.0344
H -2.1594 -0.2573 -1.1103
H -1.0337 -3.9764 -1.8645
H -2.5844 -3.1038 -1.9726
O -1.8993 0.1116 1.5850
H 2.0383 0.0227 2.5612
H 0.9229 3.2044 0.8204